# Geometry, calculated (isolated molecules, Å, at the energy minimum)

21
C11H7NO2
H -0.8131 -3.3426 -1.5392
H -0.8063 0.7382 -2.8347
C 0.7805 1.1905 1.9441
C 1.9505 0.9121 1.4624
O 0.4409 3.3281 2.7863
C -0.1587 2.1538 2.5166
C -0.0022 -1.9160 -0.1511
O -1.3224 1.9315 2.7187
C 0.0036 0.3744 -0.8793
H 2.9472 1.2085 1.1935
C -0.8699 -1.3445 -2.3199
C -0.5760 -0.0004 -2.0808
C -0.5818 -2.3048 -1.3496
C 0.2980 -0.5771 0.0991
H 0.2258 1.4175 -0.6991
N -1.9550 -2.0581 -4.5633
C 0.9208 -0.1959 1.3972
H -0.2417 3.9016 3.1579
C -1.4706 -1.7378 -3.5612
H 0.2180 -2.6602 0.6025
H 1.0125 -1.0186 2.0998

Structure: N#Cc1ccc([C@H]2C=C2C(=O)O)cc1

17
C8H8O
C -2.1372 -1.4294 -0.1906
C 0.2757 0.1134 -1.1354
C 0.6666 0.5482 1.1919
H -3.5791 -1.6965 1.0189
C 1.8935 1.1229 0.8829
C 1.5031 0.6817 -1.4443
O -3.3197 -2.0073 0.1476
H 3.2726 1.6360 -0.6821
H 1.8183 0.7415 -2.4766
H 0.3429 0.4963 2.2234
H -1.8047 -0.3567 1.5674
H -0.3571 -0.2467 -1.9347
H -1.8168 -1.7463 -1.1716
C -0.1587 0.0248 0.1927
C 2.3204 1.1880 -0.4375
C -1.4342 -0.5884 0.5736
H 2.5144 1.5183 1.6744

Structure: O/C=C/c1ccccc1

41
C13H18N4O4S2
C -1.4787 3.1991 -0.8022
C 1.9549 -0.1449 0.5646
H 1.2419 0.3787 3.6928
C 0.8254 -3.1160 -1.5646
C -0.5023 -3.3934 -1.2660
C -1.8206 0.9640 0.2853
H 0.3861 2.4399 -1.5746
C 1.1906 0.6348 2.6369
H -1.4188 1.3188 3.8311
C -2.1954 1.8628 -0.8938
O -0.7530 -0.5524 -2.2533
H 0.0745 -1.1671 0.3315
O 1.9485 -0.3574 1.9558
C 1.6806 -4.2053 -1.4499
H -2.1664 -0.0533 0.1011
H 2.3106 -1.8067 -2.1351
C -1.1664 1.6167 2.8159
N -0.0192 -5.5994 -0.7809
H -0.7353 2.6158 2.8205
S 0.5793 -0.4141 -1.7691
H -1.2836 -2.6526 -1.3426
H -1.9292 1.3640 -1.8244
C -0.3186 0.9232 0.6331
N 1.3187 -1.8801 -1.9657
S -2.6685 1.5746 1.8020
O 1.4999 0.5095 -2.3432
N -0.8865 -4.6117 -0.8778
H 1.6347 1.6218 2.4839
H 0.5667 3.8688 -0.5540
C 0.5263 -0.2257 0.0026
O 0.3099 2.1794 0.4855
H -1.8242 3.7581 0.0684
H 2.5812 -0.9301 0.1459
H 2.3808 0.8285 0.3117
H 2.7386 -4.1238 -1.6675
H -3.2773 1.9968 -0.8971
H -1.6750 3.7992 -1.6913
C -0.2438 0.6213 2.1455
H -0.6511 -0.3820 2.2983
C 0.0056 2.9465 -0.6854
N 1.2590 -5.4061 -1.0736

Structure: O=S(=O)(Nc1cnnnc1)[C@H]1COC[C@H]2CS[C@H]3CCCO[C@]213

41
C13H18N4O4S2
H -0.6071 2.3771 1.2439
H 4.4955 -0.1704 0.1890
H -0.2053 2.5900 -1.3037
S 3.3332 1.4347 -1.1574
C -0.0763 -0.5796 -0.2335
H 2.7528 -1.2946 -1.6745
C 3.5613 0.3786 0.2983
C -4.1231 -2.6353 0.4004
N -4.4155 -2.6624 2.6794
H -2.3932 -0.2206 1.9489
H 1.2171 0.7933 -2.0808
N -4.6832 -3.1627 1.4814
C 2.5169 -1.6811 -0.6767
H 3.6009 0.9821 1.2012
O -2.0069 1.2022 0.0612
H 0.5990 4.2677 0.3366
H 0.7430 2.7184 2.3337
H 0.5083 -1.2963 -2.1954
C -3.0264 -1.0708 1.7448
O 0.9853 1.0489 1.2685
H -0.3417 -1.0129 0.7351
C 0.2772 -1.7150 -1.2106
C 0.8622 2.6695 -1.0910
C 1.0771 3.2896 0.2776
H 1.2973 3.2876 -1.8761
H -2.8955 -1.5088 -1.5739
C 1.1358 0.3648 0.0357
C 1.5044 1.2838 -1.1513
H -4.3886 -3.0989 -0.5421
H 2.2103 -0.9723 1.3119
S -1.5858 0.1730 -0.8263
H 3.3249 -2.3365 -0.3591
H 2.1446 3.4251 0.4574
N -2.6862 -1.0507 -0.7007
H -0.5658 -2.3947 -1.3133
O -1.4707 0.3982 -2.2300
C -3.2519 -1.5543 0.4624
C 0.4763 2.3891 1.3317
C 2.3542 -0.5450 0.3175
N -3.6025 -1.6332 2.8093
O 1.3482 -2.4778 -0.7296

Structure: O=S(=O)(Nc1cnnnc1)[C@H]1COC[C@H]2CS[C@@H]3CCCO[C@]231

41
C13H18N4O4S2
C 1.0998 -0.5340 -0.7789
C 0.7339 2.8819 0.4064
C -0.3223 -0.7975 -0.2141
H -0.1357 -3.0079 -2.0931
N -0.0729 4.1892 2.2308
S -1.7619 -2.5851 1.2328
H 2.8859 2.6262 0.5166
H -0.6353 0.8550 1.1244
H -0.8477 -0.7159 -2.9173
S 1.3189 1.0828 -1.5703
H 0.8075 -1.5496 2.3111
H -2.4928 -0.1544 -2.6194
N 1.1531 4.2919 2.7156
O 0.7170 0.9901 -2.8575
H 2.2253 -1.8308 0.5192
O -1.3408 -0.1659 -0.9781
C -0.9844 -2.9814 -1.4019
C 1.9985 3.0451 0.9601
H -1.2593 -4.0171 -1.2033
H -3.0083 -2.2476 -1.3916
C -0.2856 3.5089 1.1087
O 1.9050 -0.0218 1.4514
H -1.7720 -0.8142 2.8565
O 2.6848 1.4594 -1.4229
H -2.6471 -0.3501 1.3857
H -1.3145 3.4707 0.7691
H -2.3942 -2.6394 -3.0010
C -1.6918 -0.7774 -2.2286
H 1.2916 -1.1996 -1.6257
N 2.1735 3.7370 2.0865
C -1.7614 -0.8499 1.7683
H 0.6260 0.0697 3.0082
N 0.4166 2.1910 -0.7608
C 0.7192 -0.4823 2.0751
C -0.5398 -2.3242 -0.0980
H 0.3926 -2.7839 0.2279
C -0.4968 -0.2223 1.1971
H 3.1403 -0.4391 -0.0859
C -2.1286 -2.2096 -2.0348
C 2.1727 -0.7614 0.2858
H -0.5690 2.0638 -0.9543

Structure: O=S(=O)(Nc1cnnnc1)[C@H]1COC[C@@H]2CS[C@H]3CCCO[C@]213